# Calculated bond lengths and angles of CC(C)(C)[C@H](C#N)CF (gas phase, atoms numbered as in the SMILES, hydrogens last)

bond	length (Å)
C1-C2	1.529
C2-C3	1.527
C2-C4	1.528
C2-C5	1.552
C5-C6	1.468
C6#N7	1.156
C5-C8	1.523
C8-F9	1.382

angle	value (degrees)
C1-C2-C3	109.9
C1-C2-C4	108.6
C1-C2-C5	109.4
C3-C2-C4	109.4
C3-C2-C5	111.0
C4-C2-C5	108.5
C2-C5-C6	110.9
C2-C5-C8	114.4
C6-C5-C8	108.8
C5-C6-N7	177.9
C5-C8-F9	109.0